Relaxed molecules: calculated positions (pm); atoms in the order of the SMILES, hydrogens last

COC/C=C\[C@H](C=O)C1CCC1:

Bonds of each atom but hydrogen, with their lengths:
C1: O2 141.1, H13 109.4, H14 108.6, H15 109.5
O2: C1 141.1, C3 141.8
C3: O2 141.8, C4 150.0, H16 109.4, H17 109.8
C4: C3 150.0, C5 133.5, H18 108.3
C5: C4 133.5, C6 150.2, H19 108.5
C6: C5 150.2, C7 151.9, C9 151.3, H20 109.6
C7: C6 151.9, O8 120.7, H21 110.2
O8: C7 120.7
C9: C6 151.3, C10 154.4, C12 154.5, H22 109.1
C10: C9 154.4, C11 154.5, H23 108.5, H24 109.2
C11: C10 154.5, C12 154.5, H25 108.9, H26 108.8
C12: C9 154.5, C11 154.5, H27 108.8, H28 109.2

Double bonds: C4=C5, C7=O8

C6 [C@H]: H20, C7, C9 anticlockwise seen from C5
C4=C5 Z: C3 and C6 on the same side

C1: at (367.1, 106.2, 12.4)
O2: at (278.1, 15.0, -48.1)
C3: at (197.2, 79.6, -145.0)
C4: at (104.6, -20.5, -207.4)
C5: at (9.6, -85.4, -139.7)
C6: at (-18.5, -70.1, 7.1)
C7: at (49.9, -184.8, 79.5)
O8: at (-9.4, -271.5, 139.0)
C9: at (-166.8, -64.7, 36.5)
C10: at (-213.2, -26.9, 178.8)
C11: at (-328.6, 53.2, 114.6)
C12: at (-247.6, 55.7, -16.9)
H13: at (433.7, 151.4, -61.7)
H14: at (426.2, 50.6, 84.6)
H15: at (312.9, 186.1, 64.0)
H16: at (260.6, 125.8, -221.3)
H17: at (140.1, 160.0, -96.8)
H18: at (117.4, -41.3, -312.9)
H19: at (-51.8, -158.0, -191.9)
H20: at (30.1, 21.4, 43.0)
H21: at (159.8, -184.6, 72.0)
H22: at (-213.7, -158.5, 6.4)
H23: at (-237.2, -107.7, 247.1)
H24: at (-140.9, 39.8, 226.2)
H25: at (-418.1, -8.1, 104.5)
H26: at (-355.8, 148.5, 159.4)
H27: at (-301.0, 44.2, -111.0)
H28: at (-184.5, 144.7, -22.5)

CSCC(=N)O:

Bonds of each atom but hydrogen, with their lengths:
C1: S2 180.1, H7 108.6, H8 108.7, H9 108.8
S2: C1 180.1, C3 179.3
C3: S2 179.3, C4 150.9, H10 109.0, H11 109.1
C4: C3 150.9, N5 126.3, O6 135.2
N5: C4 126.3, H12 101.7
O6: C4 135.2, H13 96.5

Double bond: C4=N5

C1: at (60.1, -3.7, 191.3)
S2: at (-31.5, -132.4, 104.7)
C3: at (14.9, -91.6, -63.6)
C4: at (-47.1, 35.2, -116.9)
N5: at (-143.9, 102.2, -71.1)
O6: at (15.9, 74.1, -230.0)
H7: at (41.0, -17.0, 297.4)
H8: at (26.3, 95.1, 161.0)
H9: at (166.8, -14.0, 172.8)
H10: at (123.3, -84.5, -72.6)
H11: at (-16.9, -174.9, -126.4)
H12: at (-179.0, 57.7, 13.4)
H13: at (-29.9, 153.7, -259.8)

CN(C)[C@H]1C=CCC[C@@H]1[S@@](C)=O:

Bonds of each atom but hydrogen, with their lengths:
C1: N2 145.3, H13 108.8, H14 110.1, H15 109.0
N2: C1 145.3, C3 145.3, C4 146.9
C3: N2 145.3, H16 109.0, H17 108.8, H18 109.9
C4: N2 146.9, C5 151.0, C9 152.6, H19 109.4
C5: C4 151.0, C6 133.3, H20 108.4
C6: C5 133.3, C7 150.0, H21 108.4
C7: C6 150.0, C8 152.3, H22 109.0, H23 109.5
C8: C7 152.3, C9 152.6, H24 109.3, H25 109.1
C9: C4 152.6, C8 152.6, S10 183.8, H26 109.4
S10: C9 183.8, C11 179.5, O12 148.8
C11: S10 179.5, H27 108.8, H28 108.6, H29 108.9
O12: S10 148.8

Double bonds: C5=C6, S10=O12

C1: at (263.7, 27.5, -49.9)
N2: at (142.2, -29.1, 6.1)
C3: at (139.9, -173.4, -10.4)
C4: at (21.9, 38.6, -44.1)
C5: at (-18.4, -7.9, -182.0)
C6: at (-142.4, -40.7, -218.3)
C7: at (-259.5, -27.8, -125.5)
C8: at (-226.4, 65.1, -9.5)
C9: at (-93.4, 27.4, 55.2)
S10: at (-69.5, 143.3, 195.9)
C11: at (43.9, 46.3, 295.6)
O12: at (7.1, 259.7, 143.8)
H13: at (266.9, 134.2, -28.7)
H14: at (272.6, 12.7, -158.6)
H15: at (349.9, -19.9, -3.0)
H16: at (222.2, -216.8, 46.3)
H17: at (46.8, -214.5, 28.2)
H18: at (149.8, -205.4, -115.1)
H19: at (47.8, 144.8, -48.6)
H20: at (61.8, -16.3, -254.4)
H21: at (-160.9, -76.5, -318.9)
H22: at (-345.9, 10.3, -180.0)
H23: at (-288.3, -126.5, -87.9)
H24: at (-219.0, 167.7, -46.4)
H25: at (-305.8, 63.2, 65.3)
H26: at (-99.7, -72.9, 98.4)
H27: at (68.7, 108.2, 381.6)
H28: at (131.4, 22.4, 235.9)
H29: at (-7.3, -44.0, 328.6)

C=C[C@H](CN)C[C@@H](O)C=C:

Bonds of each atom but hydrogen, with their lengths:
C1: C2 133.2, H11 108.0, H12 108.3
C2: C1 133.2, C3 150.2, H13 108.6
C3: C2 150.2, C4 153.1, C6 153.8, H14 109.5
C4: C3 153.1, N5 146.6, H15 109.3, H16 109.3
N5: C4 146.6, H17 101.3, H18 101.1
C6: C3 153.8, C7 153.6, H19 109.3, H20 109.3
C7: C6 153.6, O8 140.4, C9 150.7, H21 109.4
O8: C7 140.4, H22 97.8
C9: C7 150.7, C10 133.1, H23 108.6
C10: C9 133.1, H24 108.0, H25 108.0

Double bonds: C1=C2, C9=C10

C3 [C@H]: H14, C4, C6 anticlockwise seen from C2
C7 [C@@H]: H21, O8, C9 clockwise seen from C6

C1: at (192.6, 73.4, 259.3)
C2: at (190.5, 5.7, 144.6)
C3: at (68.6, -14.0, 59.1)
C4: at (39.0, -164.0, 52.0)
N5: at (-94.0, -191.5, -3.3)
C6: at (92.6, 54.3, -76.6)
C7: at (-27.2, 74.6, -170.6)
O8: at (-68.5, -43.2, -234.8)
C9: at (-139.2, 146.8, -100.3)
C10: at (-266.4, 107.7, -100.1)
H11: at (283.6, 85.1, 316.3)
H12: at (102.8, 119.3, 298.7)
H13: at (282.4, -38.7, 107.4)
H14: at (-15.7, 34.8, 109.1)
H15: at (51.0, -205.6, 152.4)
H16: at (112.9, -212.2, -12.5)
H17: at (-165.0, -148.2, 54.5)
H18: at (-112.3, -290.9, -3.2)
H19: at (133.8, 153.3, -55.4)
H20: at (169.3, -0.7, -131.8)
H21: at (8.7, 140.2, -250.4)
H22: at (-90.3, -107.5, -164.4)
H23: at (-110.7, 237.7, -48.1)
H24: at (-342.3, 164.9, -48.7)
H25: at (-296.6, 18.7, -153.3)